# Computed electron affinities of radicals (isolated molecules, 298.15 K, ±2 kJ/mol)

| radical | anion | electron affinity (kJ/mol) |
| --- | --- | --- |
| [NH]CCC(=O)OCCc1ccccc1 | [NH-]CCC(=O)OCCc1ccccc1 | 113.7 |
| NC[CH]C(=O)OCCc1ccccc1 | NC[CH-]C(=O)OCCc1ccccc1 | 187.8 |
| [NH]CCC(=O)OCCl | [NH-]CCC(=O)OCCl | 123.1 |
| NC[CH]C(=O)OCCl | NC[CH-]C(=O)OCCl | 215.3 |
| [NH]CCC(=O)OCN | [NH-]CCC(=O)OCN | 134.6 |
| NC[CH]C(=O)OCN | NC[CH-]C(=O)OCN | 186.6 |
| [NH]CCC(=O)OCO | [NH-]CCC(=O)OCO | 110.7 |
| NC[CH]C(=O)OCO | NC[CH-]C(=O)OCO | 209.4 |
| [NH]CCC(=O)OCS | [NH-]CCC(=O)OCS | 109.2 |
| NC[CH]C(=O)OCS | NC[CH-]C(=O)OCS | 199.0 |
| NCCC(=O)OC[S] | NCCC(=O)OC[S-] | 244.1 |
| [NH]CCC(=O)OC[N+](=O)[O-] | [NH-]CCC(=O)OC[N+](=O)[O-] | 133.5 |
| NC[CH]C(=O)OC[N+](=O)[O-] | NC[CH-]C(=O)OC[N+](=O)[O-] | 231.8 |
| [NH]CCC(=O)OCc1ccccc1 | [NH-]CCC(=O)OCc1ccccc1 | 104.0 |
| NC[CH]C(=O)OCc1ccccc1 | NC[CH-]C(=O)OCc1ccccc1 | 189.8 |
| [NH]CCOC(=O)CBr | [NH-]CCOC(=O)CBr | 115.2 |
| NCCOC(=O)[CH]Br | NCCOC(=O)[CH-]Br | 213.4 |
| NCCOC(=O)[CH]C(N)=O | NCCOC(=O)[CH-]C(N)=O | 266.8 |
| [NH]C(=O)CC(=O)OCCN | [NH-]C(=O)CC(=O)OCCN | 312.9 |
| [NH]CCOC(=O)CC=O | [NH-]CCOC(=O)CC=O | 119.3 |
| NCCOC(=O)[CH]C=O | NCCOC(=O)[CH-]C=O | 289.8 |
| [NH]CCOC(=O)CCN | [NH-]CCOC(=O)CCN | 130.8 |
| NC[CH]C(=O)OCCN | NC[CH-]C(=O)OCCN | 181.3 |
| [NH]CCC(=O)OCCN | [NH-]CCC(=O)OCCN | 131.9 |
| [NH]CCOC(=O)CCc1ccccc1 | [NH-]CCOC(=O)CCc1ccccc1 | 119.1 |
| NCCOC(=O)[CH]Cc1ccccc1 | NCCOC(=O)[CH-]Cc1ccccc1 | 185.4 |